Proton affinities, computed (isolated molecules, 298.15 K, from a machine-learned potential, ±0.5 kcal/mol)

c1nc2c(s1)CCC2:

ion formed: atom, proton affinity (kcal/mol)
- c1[nH+]c2c(s1)CCC2: N, 221.9

C=CC1COC(OS(C)(=O)=O)C1:

- C=CC1COC(OS(C)(=O)=[OH+])C1: O, 198.9
- C=CC1C[OH+]C(OS(C)(=O)=O)C1: O, 198.6

C=CCSC=CSC:

- C=CCSC=C[SH+]C: S, 204.8
- C=CC[SH+]C=CSC: S, 204.6